Tautomeric equilibria (computed, isolated molecules, 298.15 K, ±0.5 kcal/mol)

tautomer A,tautomer B,ΔH (A to B) (kcal/mol),ΔG (A to B) (kcal/mol),B at equilibrium (%)
NC(C(=O)OC[N+](=O)[O-])C1CC1,NC(=C(O)OC=[N+]([O-])O)C1CC1,36.3,36.3,<1
NC(C(=O)OC[N+](=O)[O-])C1CC1,N=C(C1CC1)C(O)OC=[N+]([O-])O,29.7,29.5,<1
NC(C(=O)OC[N+](=O)[O-])C1CC1,NC(=C1CC1)C(O)OC[N+](=O)[O-],27.2,27.3,<1
NC(C(=O)OC[N+](=O)[O-])C1CC1,NC(=C1CC1)C(O)OC=[N+]([O-])O,42.5,42.8,<1
CC(=O)CC(Cl)CF,CC(O)=CC(Cl)CF,10.3,11.1,<1
CC(=O)CC(Cl)CF,C=C(O)CC(Cl)CF,11.8,12.6,<1
O=CC1CN(C2CC2)CCO1,OC=C1CN(C2CC2)CCO1,5.6,6.1,<1
CC1CC(c2ccccc2)CCC1C(=O)O,CC1CC(c2ccccc2)CCC1=C(O)O,27.4,27.0,<1
NC(=O)C12CCC1CC2,N=C(O)C12CCC1CC2,11.0,11.3,<1
C#CCC(=O)CC=O,C#CCC(O)=CC=O,-4.0,-2.8,>99
C#CCC(=O)CC=O,C#CC=C(O)CC=O,3.0,3.1,<1
C#CCC(=O)CC=O,C#CCC(=O)C=CO,-4.2,-3.1,>99
C#CCC(=O)CC=O,C#CC=C(O)C=CO,6.4,7.2,<1
CC(=O)COC(=O)c1cccc(N)c1,C=C(O)COC(=O)c1cccc(N)c1,9.2,10.1,<1
CC(=O)COC(=O)c1cccc(N)c1,CC(O)=COC(=O)c1cccc(N)c1,8.8,8.7,<1
CC(=O)CC(=O)C=CCN(C)C,CC(O)=CC(=O)C=CCN(C)C,-3.4,-2.7,99
CC(=O)CC(=O)C=CCN(C)C,CC(=O)C=C(O)C=CCN(C)C,-4.2,-3.9,>99
CC(=O)CC(=O)C=CCN(C)C,C=C(O)CC(=O)C=CCN(C)C,10.8,11.5,<1
CC(=O)CC(=O)C=CCN(C)C,C=C(O)C=C(O)C=CCN(C)C,15.5,16.2,<1